Effects of one substituent (computed, gas phase, 298.15 K, from a machine-learned potential, ±2 kJ/mol)

Bond dissociation enthalpy:

| substituent | molecule | product | bond dissociation enthalpy (kJ/mol) |
| --- | --- | --- | --- |
| isopropyl | CC(C)c1cc2ccc(C(N)=O)cc2o1 | CC(C)c1cc2c[c]c(C(N)=O)cc2o1 + [H] | 464 |
| dimethylamino | CN(C)c1cc2ccc(C(N)=O)cc2o1 | CN(C)c1cc2c[c]c(C(N)=O)cc2o1 + [H] | 464 |
| amino | NC(=O)c1ccc2cc(N)oc2c1 | NC(=O)c1[c]cc2cc(N)oc2c1 + [H] | 465 |
| vinyl | C=Cc1cc2ccc(C(N)=O)cc2o1 | C=Cc1cc2c[c]c(C(N)=O)cc2o1 + [H] | 466 |
| methylthio | CSc1cc2ccc(C(N)=O)cc2o1 | CSc1cc2c[c]c(C(N)=O)cc2o1 + [H] | 466 |
| bromo | NC(=O)c1ccc2cc(Br)oc2c1 | NC(=O)c1[c]cc2cc(Br)oc2c1 + [H] | 466 |
| ethynyl | C#Cc1cc2ccc(C(N)=O)cc2o1 | C#Cc1cc2c[c]c(C(N)=O)cc2o1 + [H] | 466 |
| methoxycarbonyl | COC(=O)c1cc2ccc(C(N)=O)cc2o1 | COC(=O)c1cc2c[c]c(C(N)=O)cc2o1 + [H] | 466 |
| carbamoyl | NC(=O)c1ccc2cc(C(N)=O)oc2c1 | NC(=O)c1[c]cc2cc(C(N)=O)oc2c1 + [H] | 466 |
| formyl | NC(=O)c1ccc2cc(C=O)oc2c1 | NC(=O)c1[c]cc2cc(C=O)oc2c1 + [H] | 466 |
| trifluoromethyl | NC(=O)c1ccc2cc(C(F)(F)F)oc2c1 | NC(=O)c1[c]cc2cc(C(F)(F)F)oc2c1 + [H] | 467 |
| cyano | N#Cc1cc2ccc(C(N)=O)cc2o1 | N#Cc1cc2c[c]c(C(N)=O)cc2o1 + [H] | 467 |

| substituent | molecule | product | bond dissociation enthalpy (kJ/mol) |
| --- | --- | --- | --- |
| aminomethyl | CC1CCN(CN)C1 | CC1C[CH]N(CN)C1 + [H] | 377 |
| dimethylamino | CC1CCN(N(C)C)C1 | CC1C[CH]N(N(C)C)C1 + [H] | 378 |
| ethyl | CCN1CCC(C)C1 | CCN1[CH]CC(C)C1 + [H] | 379 |
| isopropyl | CC1CCN(C(C)C)C1 | CC1C[CH]N(C(C)C)C1 + [H] | 379 |
| acetyl | CC(=O)N1CCC(C)C1 | CC(=O)N1[CH]CC(C)C1 + [H] | 380 |
| formyl | CC1CCN(C=O)C1 | CC1C[CH]N(C=O)C1 + [H] | 382 |
| amino | CC1CCN(N)C1 | CC1C[CH]N(N)C1 + [H] | 383 |
| nitro | CC1CCN([N+](=O)[O-])C1 | CC1C[CH]N([N+](=O)[O-])C1 + [H] | 386 |
| methoxycarbonyl | COC(=O)N1CCC(C)C1 | COC(=O)N1[CH]CC(C)C1 + [H] | 386 |
| hydroxy | CC1CCN(O)C1 | CC1C[CH]N(O)C1 + [H] | 388 |
| methoxy | CON1CCC(C)C1 | CON1[CH]CC(C)C1 + [H] | 388 |
| cyano | CC1CCN(C#N)C1 | CC1C[CH]N(C#N)C1 + [H] | 389 |

Proton affinity:

| substituent | molecule | product | proton affinity (kJ/mol) |
| --- | --- | --- | --- |
| chloro | O=CCNC(=O)NCCl | O=CCNC(=[OH+])NCCl | 879 |
| bromo | O=CCNC(=O)NCBr | O=CCNC(=[OH+])NCBr | 890 |
| formyl | O=CCNC(=O)NCC=O | O=CCNC(=[OH+])NCC=O | 904 |
| H | CNC(=O)NCC=O | CNC(=[OH+])NCC=O | 911 |
| carboxy | O=CCNC(=O)NCC(=O)O | O=CCNC(=[OH+])NCC(=O)O | 914 |
| acetyl | CC(=O)CNC(=O)NCC=O | CC(=O)CNC(=[OH+])NCC=O | 918 |
| methylthio | CSCNC(=O)NCC=O | CSCNC(=[OH+])NCC=O | 920 |
| ethyl | CCCNC(=O)NCC=O | CCCNC(=[OH+])NCC=O | 920 |
| isopropyl | CC(C)CNC(=O)NCC=O | CC(C)CNC(=[OH+])NCC=O | 922 |
| aminomethyl | NCCNC(=O)NCC=O | NCCNC(=[OH+])NCC=O | 932 |
| hydroxymethyl | O=CCNC(=O)NCCO | O=CCNC(=[OH+])NCCO | 935 |
| amino | NCNC(=O)NCC=O | NCNC(=[OH+])NCC=O | 947 |